Calculated reaction enthalpies from bond strengths (gas phase, 298.15 K, bond dissociation enthalpies in kJ/mol, from a machine-learned potential, ±2 kJ/mol)

NCOC(=O)NCBr + ClCl -> Cl + NCOC(=O)NC(Cl)Br: ΔH -103.7 kJ/mol
  broken: H-C in NCOC(=O)NCBr 404.4, Cl-Cl in ClCl 242.0
  formed: H-Cl in Cl 431.1, C-Cl in NCOC(=O)NC(Cl)Br 319.0